Computed conformers of C[S@](=O)[C@@H](C#N)C[SiH3] (isolated molecules, atoms numbered as in the SMILES, hydrogens last, ±0.1 kcal/mol):

conformer,shape,ΔE (kcal/mol)
1,C1-S2-C4-C5 -61°; S2-C4-C7-Si8 161°,0.00
2,C1-S2-C4-C5 -65°; S2-C4-C7-Si8 51°,0.41
3,C1-S2-C4-C5 47°; S2-C4-C7-Si8 176°,0.83
4,C1-S2-C4-C5 46°; S2-C4-C7-Si8 62°,1.29
5,C1-S2-C4-C5 48°; S2-C4-C7-Si8 -62°,1.45